**Computed bond dissociation enthalpies (isolated molecules, 298.15 K, some bonds left out, ±1.9 kJ/mol)**

ON=Cc1ccncn1

{"bond": "N-O", "radicals_formed": "hydroxyl radical ([OH]) + [N]=Cc1ccncn1", "bond_dissociation_enthalpy_kj_per_mol": 267}
{"bond": "C-C", "radicals_formed": "[CH]=NO + [c]1ccncn1", "bond_dissociation_enthalpy_kj_per_mol": 448}
{"bond": "O-H", "radicals_formed": "[O]N=Cc1ccncn1 + hydrogen atom ([H])", "bond_dissociation_enthalpy_kj_per_mol": 348}
{"bond": "C-H", "radicals_formed": "ON=Cc1[c]cncn1 + hydrogen atom ([H])", "bond_dissociation_enthalpy_kj_per_mol": 482}
{"bond": "C-H", "radicals_formed": "ON=Cc1c[c]ncn1 + hydrogen atom ([H])", "bond_dissociation_enthalpy_kj_per_mol": 449}
{"bond": "C-H", "radicals_formed": "ON=Cc1ccn[c]n1 + hydrogen atom ([H])", "bond_dissociation_enthalpy_kj_per_mol": 456}

O=CC(=O)CO

{"bond": "C-C", "radicals_formed": "formyl radical ([CH]=O) + O=[C]CO", "bond_dissociation_enthalpy_kj_per_mol": 307}
{"bond": "C-C", "radicals_formed": "O=[C]C=O + [CH2]O", "bond_dissociation_enthalpy_kj_per_mol": 336}
{"bond": "C-O", "radicals_formed": "[CH2]C(=O)C=O + hydroxyl radical ([OH])", "bond_dissociation_enthalpy_kj_per_mol": 364}
{"bond": "C-H", "radicals_formed": "O=[C]C(=O)CO + hydrogen atom ([H])", "bond_dissociation_enthalpy_kj_per_mol": 373}
{"bond": "C-H", "radicals_formed": "O=CC(=O)[CH]O + hydrogen atom ([H])", "bond_dissociation_enthalpy_kj_per_mol": 324}
{"bond": "O-H", "radicals_formed": "[O]CC(=O)C=O + hydrogen atom ([H])", "bond_dissociation_enthalpy_kj_per_mol": 460}

CCNCC#N

{"bond": "C-C", "radicals_formed": "methyl radical ([CH3]) + [CH2]NCC#N", "bond_dissociation_enthalpy_kj_per_mol": 354}
{"bond": "C-N", "radicals_formed": "ethyl radical ([CH2]C) + N#CC[NH]", "bond_dissociation_enthalpy_kj_per_mol": 358}
{"bond": "C-N", "radicals_formed": "CC[NH] + [CH2]C#N", "bond_dissociation_enthalpy_kj_per_mol": 314}
{"bond": "C-C", "radicals_formed": "[CH2]NCC + [C]#N", "bond_dissociation_enthalpy_kj_per_mol": 470}
{"bond": "C-H", "radicals_formed": "[CH2]CNCC#N + hydrogen atom ([H])", "bond_dissociation_enthalpy_kj_per_mol": 426}
{"bond": "C-H", "radicals_formed": "C[CH]NCC#N + hydrogen atom ([H])", "bond_dissociation_enthalpy_kj_per_mol": 391}
{"bond": "N-H", "radicals_formed": "CC[N]CC#N + hydrogen atom ([H])", "bond_dissociation_enthalpy_kj_per_mol": 406}
{"bond": "C-H", "radicals_formed": "CCN[CH]C#N + hydrogen atom ([H])", "bond_dissociation_enthalpy_kj_per_mol": 347}

ON=Cn1ccnc1

{"bond": "N-O", "radicals_formed": "hydroxyl radical ([OH]) + [N]=Cn1ccnc1", "bond_dissociation_enthalpy_kj_per_mol": 267}
{"bond": "C-N", "radicals_formed": "[CH]=NO + C1=CN=C[N]1", "bond_dissociation_enthalpy_kj_per_mol": 372}
{"bond": "O-H", "radicals_formed": "[O]N=Cn1ccnc1 + hydrogen atom ([H])", "bond_dissociation_enthalpy_kj_per_mol": 363}
{"bond": "C-H", "radicals_formed": "ON=[C]n1ccnc1 + hydrogen atom ([H])", "bond_dissociation_enthalpy_kj_per_mol": 452}
{"bond": "C-H", "radicals_formed": "ON=Cn1[c]cnc1 + hydrogen atom ([H])", "bond_dissociation_enthalpy_kj_per_mol": 506}
{"bond": "C-H", "radicals_formed": "ON=Cn1c[c]nc1 + hydrogen atom ([H])", "bond_dissociation_enthalpy_kj_per_mol": 493}
{"bond": "C-H", "radicals_formed": "ON=Cn1[c]ncc1 + hydrogen atom ([H])", "bond_dissociation_enthalpy_kj_per_mol": 490}

Clc1cscc1Br

{"bond": "C-Cl", "radicals_formed": "chlorine atom ([Cl]) + Brc1[c]csc1", "bond_dissociation_enthalpy_kj_per_mol": 411}
{"bond": "C-Br", "radicals_formed": "Clc1[c]csc1 + bromine atom ([Br])", "bond_dissociation_enthalpy_kj_per_mol": 351}
{"bond": "C-H", "radicals_formed": "Clc1[c]scc1Br + hydrogen atom ([H])", "bond_dissociation_enthalpy_kj_per_mol": 500}
{"bond": "C-H", "radicals_formed": "Clc1cs[c]c1Br + hydrogen atom ([H])", "bond_dissociation_enthalpy_kj_per_mol": 499}

CCSSCC=O

{"bond": "C-C", "radicals_formed": "methyl radical ([CH3]) + [CH2]SSCC=O", "bond_dissociation_enthalpy_kj_per_mol": 354}
{"bond": "C-S", "radicals_formed": "ethyl radical ([CH2]C) + O=CCS[S]", "bond_dissociation_enthalpy_kj_per_mol": 252}
{"bond": "S-S", "radicals_formed": "CC[S] + O=CC[S]", "bond_dissociation_enthalpy_kj_per_mol": 275}
{"bond": "C-S", "radicals_formed": "CCS[S] + [CH2]C=O", "bond_dissociation_enthalpy_kj_per_mol": 212}
{"bond": "C-C", "radicals_formed": "[CH2]SSCC + formyl radical ([CH]=O)", "bond_dissociation_enthalpy_kj_per_mol": 321}
{"bond": "C-H", "radicals_formed": "[CH2]CSSCC=O + hydrogen atom ([H])", "bond_dissociation_enthalpy_kj_per_mol": 420}
{"bond": "C-H", "radicals_formed": "C[CH]SSCC=O + hydrogen atom ([H])", "bond_dissociation_enthalpy_kj_per_mol": 393}
{"bond": "C-H", "radicals_formed": "CCSS[CH]C=O + hydrogen atom ([H])", "bond_dissociation_enthalpy_kj_per_mol": 359}
{"bond": "C-H", "radicals_formed": "CCSSC[C]=O + hydrogen atom ([H])", "bond_dissociation_enthalpy_kj_per_mol": 371}

C=CCSCC(=O)O

{"bond": "C-C", "radicals_formed": "vinyl radical ([CH]=C) + [CH2]SCC(=O)O", "bond_dissociation_enthalpy_kj_per_mol": 401}
{"bond": "C-S", "radicals_formed": "allyl radical ([CH2]C=C) + O=C(O)C[S]", "bond_dissociation_enthalpy_kj_per_mol": 262}
{"bond": "C-S", "radicals_formed": "C=CC[S] + [CH2]C(=O)O", "bond_dissociation_enthalpy_kj_per_mol": 296}
{"bond": "C-C", "radicals_formed": "[CH2]SCC=C + O=[C]O", "bond_dissociation_enthalpy_kj_per_mol": 356}
{"bond": "C-O", "radicals_formed": "C=CCSC[C]=O + hydroxyl radical ([OH])", "bond_dissociation_enthalpy_kj_per_mol": 456}
{"bond": "C-H", "radicals_formed": "[CH]=CCSCC(=O)O + hydrogen atom ([H])", "bond_dissociation_enthalpy_kj_per_mol": 468}
{"bond": "C-H", "radicals_formed": "C=[C]CSCC(=O)O + hydrogen atom ([H])", "bond_dissociation_enthalpy_kj_per_mol": 457}
{"bond": "C-H", "radicals_formed": "C=C[CH]SCC(=O)O + hydrogen atom ([H])", "bond_dissociation_enthalpy_kj_per_mol": 357}
{"bond": "C-H", "radicals_formed": "C=CCS[CH]C(=O)O + hydrogen atom ([H])", "bond_dissociation_enthalpy_kj_per_mol": 363}
{"bond": "O-H", "radicals_formed": "C=CCSCC([O])=O + hydrogen atom ([H])", "bond_dissociation_enthalpy_kj_per_mol": 449}

CC(O)CCC(=O)O

{"bond": "C-C", "radicals_formed": "methyl radical ([CH3]) + O=C(O)CC[CH]O", "bond_dissociation_enthalpy_kj_per_mol": 356}
{"bond": "C-O", "radicals_formed": "C[CH]CCC(=O)O + hydroxyl radical ([OH])", "bond_dissociation_enthalpy_kj_per_mol": 405}
{"bond": "C-C", "radicals_formed": "C[CH]O + [CH2]CC(=O)O", "bond_dissociation_enthalpy_kj_per_mol": 367}
{"bond": "C-C", "radicals_formed": "[CH2]C(C)O + [CH2]C(=O)O", "bond_dissociation_enthalpy_kj_per_mol": 368}
{"bond": "C-C", "radicals_formed": "[CH2]CC(C)O + O=[C]O", "bond_dissociation_enthalpy_kj_per_mol": 392}
{"bond": "C-O", "radicals_formed": "CC(O)CC[C]=O + hydroxyl radical ([OH])", "bond_dissociation_enthalpy_kj_per_mol": 460}
{"bond": "C-H", "radicals_formed": "[CH2]C(O)CCC(=O)O + hydrogen atom ([H])", "bond_dissociation_enthalpy_kj_per_mol": 429}
{"bond": "C-H", "radicals_formed": "C[C](O)CCC(=O)O + hydrogen atom ([H])", "bond_dissociation_enthalpy_kj_per_mol": 387}
{"bond": "O-H", "radicals_formed": "CC([O])CCC(=O)O + hydrogen atom ([H])", "bond_dissociation_enthalpy_kj_per_mol": 443}
{"bond": "C-H", "radicals_formed": "CC(O)[CH]CC(=O)O + hydrogen atom ([H])", "bond_dissociation_enthalpy_kj_per_mol": 416}
{"bond": "C-H", "radicals_formed": "CC(O)C[CH]C(=O)O + hydrogen atom ([H])", "bond_dissociation_enthalpy_kj_per_mol": 393}
{"bond": "O-H", "radicals_formed": "CC(O)CCC([O])=O + hydrogen atom ([H])", "bond_dissociation_enthalpy_kj_per_mol": 460}